**Computed binding of pairs of molecules (gas phase, best geometry found, against the relaxed molecules far apart, from a machine-learned potential, ±0.1 kcal/mol)**

pair: binding energy (kcal/mol); closest contact
- N#CCN with formaldehyde (C=O): 6.3; H···O 2.28 Å
- NC(=S)N[SiH3] with hydrogen sulfide (S): 4.4; C···H 2.69 Å
- guanidinium (NC(N)=[NH2+]) with trimethylamine (CN(C)C): 20.2; H···N 1.70 Å